Reaction energies (calculated, isolated molecules, 298.15 K, ±0.9 kcal/mol)

reaction: type | heat of reaction (kcal/mol) | ΔG (kcal/mol)
CC(=O)CC(=O)c1cccc(C(C)=O)c1 + chlorine, ClCl → CC(=O)CC(=O)c1cccc(C(=O)CCl)c1 + hydrogen chloride, Cl: chlorination of a saturated carbon | -23.4 | -22.6
CC(=O)CC(=O)c1cccc(C(F)(F)F)c1 + hydroxylamine, NO → CC(=O)CC(=NO)c1cccc(C(F)(F)F)c1 + water, O: oxime formation | -11.5 | -9.7
CC(=O)CC(=O)c1cccc(C2CC2)c1 + hydrogen, [H][H] → CC(=O)CC(=O)c1cccc(C(C)C)c1: opening of the three-membered ring with hydrogen | -37.5 | -29.6
CC(=O)CC(=O)c1cccc(C=O)c1 + methylamine, CN → CN=C(C)CC(=O)c1cccc(C=O)c1 + water, O: imine formation with methylamine | -1.7 | -0.6